**Bond lengths and angles of Clc1csc(-c2ccccc2)n1, calculated (gas phase, atoms numbered as in the SMILES, hydrogens last)**

bond: length (Å)
- Cl1-C2: 1.714
- C2:C3: 1.361
- C3:S4: 1.710
- S4:C5: 1.732
- C5-C6: 1.466
- C6:C7: 1.397
- C7:C8: 1.387
- C8:C9: 1.392
- C9:C10: 1.391
- C10:C11: 1.389
- C5:N12: 1.308
- N12:C2: 1.359
- C11:C6: 1.396
- C3-H13: 1.075
- C7-H14: 1.080
- C8-H15: 1.081
- C9-H16: 1.081
- C10-H17: 1.081
- C11-H18: 1.083

angle: value (degrees)
- Cl1-C2-C3: 123.9
- Cl1-C2-N12: 119.0
- C3-C2-N12: 117.0
- C2-C3-S4: 108.8
- C3-S4-C5: 89.8
- S4-C5-C6: 122.5
- S4-C5-N12: 114.2
- C6-C5-N12: 123.4
- C5-C6-C7: 119.0
- C5-C6-C11: 121.5
- C7-C6-C11: 119.5
- C6-C7-C8: 120.0
- C7-C8-C9: 120.3
- C8-C9-C10: 119.8